## Calculated bond dissociation enthalpy by substituent (isolated molecules, 298.15 K, machine-learned potential, ±0.6 kcal/mol)

substituent: molecule; product; bond dissociation enthalpy (kcal/mol)
- hydroxymethyl: O=S(=O)(CC(F)(F)F)NCCO; O=[S](=O)NCCO + [CH2]C(F)(F)F; 70.4
- isopropyl: CC(C)CNS(=O)(=O)CC(F)(F)F; CC(C)CN[S](=O)=O + [CH2]C(F)(F)F; 70.4
- acetamido: CC(=O)NCNS(=O)(=O)CC(F)(F)F; CC(=O)NCN[S](=O)=O + [CH2]C(F)(F)F; 70.5
- carboxy: O=C(O)CNS(=O)(=O)CC(F)(F)F; O=C(O)CN[S](=O)=O + [CH2]C(F)(F)F; 71.0
- methoxycarbonyl: COC(=O)CNS(=O)(=O)CC(F)(F)F; COC(=O)CN[S](=O)=O + [CH2]C(F)(F)F; 71.0
- methylthio: CSCNS(=O)(=O)CC(F)(F)F; CSCN[S](=O)=O + [CH2]C(F)(F)F; 71.1
- phenyl: O=S(=O)(CC(F)(F)F)NCc1ccccc1; O=[S](=O)NCc1ccccc1 + [CH2]C(F)(F)F; 71.6
- benzyl: O=S(=O)(CC(F)(F)F)NCCc1ccccc1; O=[S](=O)NCCc1ccccc1 + [CH2]C(F)(F)F; 71.7
- nitro: O=[N+]([O-])CNS(=O)(=O)CC(F)(F)F; O=[N+]([O-])CN[S](=O)=O + [CH2]C(F)(F)F; 71.8
- chloro: O=S(=O)(CC(F)(F)F)NCCl; O=[S](=O)NCCl + [CH2]C(F)(F)F; 71.8
- methoxy: COCNS(=O)(=O)CC(F)(F)F; COCN[S](=O)=O + [CH2]C(F)(F)F; 72.1
- dimethylamino: CN(C)CNS(=O)(=O)CC(F)(F)F; CN(C)CN[S](=O)=O + [CH2]C(F)(F)F; 72.3